**Bond strengths, calculated (isolated molecules, 298.15 K, some bonds left out, ±0.4 kcal/mol)**

C=CCC=CC=NBr:

{"bond": "C-C", "radicals_formed": "vinyl radical ([CH]=C) + [CH2]C=CC=NBr", "bond_dissociation_enthalpy_kcal_per_mol": 81.5}
{"bond": "C-C", "radicals_formed": "allyl radical ([CH2]C=C) + [CH]=CC=NBr", "bond_dissociation_enthalpy_kcal_per_mol": 88.0}
{"bond": "Br-N", "radicals_formed": "C=CCC=CC=[N] + bromine atom ([Br])", "bond_dissociation_enthalpy_kcal_per_mol": 45.6}
{"bond": "C-H", "radicals_formed": "[CH]=CCC=CC=NBr + hydrogen atom ([H])", "bond_dissociation_enthalpy_kcal_per_mol": 111.4}
{"bond": "C-H", "radicals_formed": "C=[C]CC=CC=NBr + hydrogen atom ([H])", "bond_dissociation_enthalpy_kcal_per_mol": 108.4}
{"bond": "C-H", "radicals_formed": "C=C[CH]C=CC=NBr + hydrogen atom ([H])", "bond_dissociation_enthalpy_kcal_per_mol": 74.3}
{"bond": "C-H", "radicals_formed": "C=CC[C]=CC=NBr + hydrogen atom ([H])", "bond_dissociation_enthalpy_kcal_per_mol": 109.1}
{"bond": "C-H", "radicals_formed": "C=CCC=[C]C=NBr + hydrogen atom ([H])", "bond_dissociation_enthalpy_kcal_per_mol": 104.7}

CCCC(C)(C)O:

{"bond": "C-C", "radicals_formed": "methyl radical ([CH3]) + [CH2]CC(C)(C)O", "bond_dissociation_enthalpy_kcal_per_mol": 88.5}
{"bond": "C-C", "radicals_formed": "ethyl radical ([CH2]C) + [CH2]C(C)(C)O", "bond_dissociation_enthalpy_kcal_per_mol": 88.7}
{"bond": "C-C", "radicals_formed": "[CH2]CC + C[C](C)O", "bond_dissociation_enthalpy_kcal_per_mol": 84.7}
{"bond": "C-C", "radicals_formed": "CCC[C](C)O + methyl radical ([CH3])", "bond_dissociation_enthalpy_kcal_per_mol": 85.8}
{"bond": "C-O", "radicals_formed": "CCC[C](C)C + hydroxyl radical ([OH])", "bond_dissociation_enthalpy_kcal_per_mol": 95.8}
{"bond": "C-H", "radicals_formed": "[CH2]CCC(C)(C)O + hydrogen atom ([H])", "bond_dissociation_enthalpy_kcal_per_mol": 101.3}
{"bond": "C-H", "radicals_formed": "C[CH]CC(C)(C)O + hydrogen atom ([H])", "bond_dissociation_enthalpy_kcal_per_mol": 97.9}
{"bond": "C-H", "radicals_formed": "CC[CH]C(C)(C)O + hydrogen atom ([H])", "bond_dissociation_enthalpy_kcal_per_mol": 99.0}
{"bond": "C-H", "radicals_formed": "[CH2]C(C)(O)CCC + hydrogen atom ([H])", "bond_dissociation_enthalpy_kcal_per_mol": 102.2}
{"bond": "O-H", "radicals_formed": "CCCC(C)(C)[O] + hydrogen atom ([H])", "bond_dissociation_enthalpy_kcal_per_mol": 106.2}

ClN1CCCO1:

{"bond": "Cl-N", "radicals_formed": "chlorine atom ([Cl]) + C1C[N]OC1", "bond_dissociation_enthalpy_kcal_per_mol": 46.1}
{"bond": "C-H", "radicals_formed": "ClN1C[CH]CO1 + hydrogen atom ([H])", "bond_dissociation_enthalpy_kcal_per_mol": 99.7}
{"bond": "C-H", "radicals_formed": "ClN1CC[CH]O1 + hydrogen atom ([H])", "bond_dissociation_enthalpy_kcal_per_mol": 96.6}

CSSCC(N)=O:

{"bond": "C-S", "radicals_formed": "methyl radical ([CH3]) + NC(=O)CS[S]", "bond_dissociation_enthalpy_kcal_per_mol": 59.7}
{"bond": "S-S", "radicals_formed": "C[S] + NC(=O)C[S]", "bond_dissociation_enthalpy_kcal_per_mol": 64.4}
{"bond": "C-S", "radicals_formed": "CS[S] + [CH2]C(N)=O", "bond_dissociation_enthalpy_kcal_per_mol": 55.6}
{"bond": "C-C", "radicals_formed": "[CH2]SSC + N[C]=O", "bond_dissociation_enthalpy_kcal_per_mol": 81.6}
{"bond": "C-N", "radicals_formed": "CSSC[C]=O + amino radical ([NH2])", "bond_dissociation_enthalpy_kcal_per_mol": 99.3}
{"bond": "C-H", "radicals_formed": "[CH2]SSCC(N)=O + hydrogen atom ([H])", "bond_dissociation_enthalpy_kcal_per_mol": 95.7}
{"bond": "C-H", "radicals_formed": "CSS[CH]C(N)=O + hydrogen atom ([H])", "bond_dissociation_enthalpy_kcal_per_mol": 90.6}
{"bond": "N-H", "radicals_formed": "CSSCC([NH])=O + hydrogen atom ([H])", "bond_dissociation_enthalpy_kcal_per_mol": 113.0}